## Computed conformers of N#CCS(=O)(=O)NCN (isolated molecules, atoms numbered as in the SMILES, hydrogens last, machine-learned potential, ±0.4 kJ/mol)

conformer: shape, relative energy (kJ/mol)
1: C2-C3-S4-O5 -164°; C3-S4-N7-C8 -71°; S4-N7-C8-N9 68°; N7-C8-N9-H15 -163°, 0.00
2: C2-C3-S4-O5 -169°; C3-S4-N7-C8 104°; S4-N7-C8-N9 73°; N7-C8-N9-H15 61°, 0.87
3: C2-C3-S4-O5 -61°; C3-S4-N7-C8 -100°; S4-N7-C8-N9 116°; N7-C8-N9-H15 -63°, 3.21
4: C2-C3-S4-O5 60°; C3-S4-N7-C8 -81°; S4-N7-C8-N9 -83°; N7-C8-N9-H15 61°, 4.52
5: C2-C3-S4-O5 70°; C3-S4-N7-C8 -77°; S4-N7-C8-N9 78°; N7-C8-N9-H15 53°, 7.27